One bond to hydrogen stretched or pressed, calculated positions (Å) and forces (eV/Å, ±0.009). Atoms in the order of the SMILES, hydrogens last

molecule	bond	relaxed length (Å)	length (Å)	force on H, away from its neighbour (eV/Å)	energy above the relaxed shape (eV)
O=C(Cc1ccncc1)OCC1CC1	C9–H20	1.09	1.20	-2.79	0.17
C#CC/C(O)=C\C(=O)CC(C)(C)C	C12–H26	1.09	0.97	6.34	0.36
O=C1[C@@H](c2ccco2)CC[C@@H]1C1CC1	C14–H28	1.08	0.95	6.70	0.38
N#CCC(=O)CC(=O)C(N)=O	C6–H15	1.09	1.00	3.75	0.15
C=C(F)/C=C\OC	C7–H12	1.08	0.95	6.53	0.37
CN(Cc1ccc(F)cc1)[N+](=O)[O-]	C1–H14	1.08	1.19	-2.75	0.17

O=C(Cc1ccncc1)OCC1CC1

27
positions, forces
O 0.01 -1.45 1.90 0.00 0.00 0.01
C 0.84 -0.73 1.40 -0.01 -0.03 -0.02
C 1.19 0.65 1.90 0.00 -0.01 0.03
C 0.39 1.66 1.12 0.15 0.00 0.00
C -0.99 1.71 1.23 -0.01 0.02 -0.01
C -1.69 2.64 0.47 0.00 -0.02 0.02
N -1.12 3.50 -0.37 0.03 0.00 0.00
C 0.21 3.45 -0.46 0.08 0.04 -0.04
C 1.00 2.56 0.25 2.55 -0.02 -0.28
O 1.54 -1.02 0.29 0.00 0.02 0.01
C 1.13 -2.21 -0.43 0.02 -0.03 0.02
C 0.14 -1.85 -1.49 0.01 0.01 -0.02
C -0.87 -2.89 -1.90 0.01 0.00 0.00
C -1.31 -1.68 -1.12 -0.01 -0.02 0.01
H 0.94 0.69 2.96 0.00 0.00 -0.02
H 2.26 0.83 1.77 -0.01 0.01 0.00
H -1.52 1.03 1.89 0.00 0.00 0.00
H -2.77 2.69 0.54 -0.02 0.00 0.00
H 0.67 4.15 -1.14 0.00 0.01 -0.01
H 2.19 2.56 0.11 -2.77 -0.01 0.32
H 0.71 -2.92 0.27 -0.01 0.01 0.00
H 2.05 -2.60 -0.85 -0.01 0.01 0.00
H 0.52 -1.21 -2.27 0.00 -0.01 0.01
H -1.13 -2.95 -2.95 0.00 0.00 0.00
H -0.85 -3.84 -1.38 0.00 0.01 -0.01
H -1.86 -0.92 -1.64 -0.01 0.01 -0.01
H -1.57 -1.83 -0.09 0.00 0.00 0.00

C#CC/C(O)=C\C(=O)CC(C)(C)C

29
positions, forces
C -0.91 -0.82 -5.55 0.00 0.01 0.04
C -1.04 -0.59 -4.38 0.00 0.00 -0.04
C -1.11 -0.26 -2.96 0.00 0.01 0.00
C 0.16 0.38 -2.45 0.03 -0.01 -0.05
O 1.16 0.56 -3.34 -0.02 0.00 0.03
C 0.36 0.77 -1.18 0.01 0.01 0.04
C -0.64 0.63 -0.12 -0.02 -0.01 0.00
O -1.75 0.14 -0.31 0.01 0.00 0.00
C -0.25 1.11 1.26 0.00 0.02 -0.01
C 0.30 0.00 2.18 0.06 0.07 0.14
C 0.67 0.66 3.51 -0.07 0.01 -0.02
C 1.55 -0.64 1.58 1.30 2.82 5.16
C -0.76 -1.07 2.42 0.02 -0.02 -0.01
H -0.83 -1.05 -6.59 0.00 0.00 -0.01
H -1.95 0.41 -2.76 0.00 0.00 0.00
H -1.32 -1.15 -2.37 0.00 -0.01 0.01
H 0.87 0.23 -4.20 0.00 0.00 -0.01
H 1.31 1.22 -0.94 0.00 0.00 0.00
H 0.50 1.90 1.18 0.00 -0.01 0.00
H -1.14 1.54 1.72 0.01 -0.01 -0.01
H 1.05 -0.09 4.21 0.01 -0.01 0.01
H -0.20 1.13 3.97 0.01 0.00 0.00
H 1.44 1.42 3.37 0.00 0.00 0.00
H 1.96 -1.37 2.27 0.02 0.05 0.09
H 2.32 0.11 1.38 0.00 0.02 0.10
H 1.35 -1.09 0.75 -1.34 -2.94 -5.46
H -0.37 -1.82 3.11 0.00 0.00 0.00
H -1.65 -0.63 2.87 -0.01 0.00 0.00
H -1.06 -1.55 1.50 -0.01 -0.01 0.00

O=C1[C@@H](c2ccco2)CC[C@@H]1C1CC1

28
positions, forces
O -1.26 -0.58 -1.29 -0.01 -0.01 -0.02
C -0.48 0.00 -0.58 0.00 0.00 0.02
C -0.86 0.72 0.73 0.01 0.03 0.00
C -1.74 -0.07 1.60 0.00 0.00 -0.01
C -3.03 0.05 2.00 0.01 -0.02 0.02
C -3.32 -1.08 2.82 0.00 0.02 -0.01
C -2.18 -1.81 2.87 0.04 0.02 -0.02
O -1.20 -1.21 2.13 -0.04 -0.02 0.01
C 0.50 1.14 1.32 0.00 0.01 0.01
C 1.39 1.33 0.09 0.00 -0.02 0.01
C 1.01 0.16 -0.82 0.03 0.01 0.02
C 1.38 0.30 -2.27 -0.04 0.04 -0.11
C 1.59 -0.93 -3.10 -0.04 0.02 -0.04
C 2.77 -0.07 -2.71 -3.99 2.31 -4.55
H -1.41 1.62 0.42 0.00 -0.01 0.00
H -3.70 0.85 1.72 -0.01 0.01 0.00
H -4.25 -1.32 3.31 -0.01 -0.01 0.01
H -1.91 -2.72 3.35 0.00 -0.01 0.00
H 0.88 0.32 1.93 0.00 0.00 0.00
H 0.42 2.02 1.95 0.00 -0.01 -0.01
H 2.45 1.35 0.33 -0.01 0.01 0.00
H 1.14 2.27 -0.41 0.00 0.00 0.00
H 1.47 -0.75 -0.42 0.00 0.00 0.00
H 0.92 1.14 -2.78 -0.01 -0.02 0.01
H 1.48 -1.88 -2.60 0.01 0.00 0.01
H 1.26 -0.91 -4.13 -0.01 0.01 0.01
H 3.23 0.52 -3.48 -0.09 0.02 -0.04
H 3.36 -0.41 -2.05 4.16 -2.37 4.68

N#CCC(=O)CC(=O)C(N)=O

17
positions, forces
N 0.20 3.90 -0.57 -0.01 0.02 -0.01
C 0.78 2.94 -0.29 0.03 -0.03 0.01
C 1.46 1.70 0.04 -0.01 0.00 0.01
C 0.90 0.51 -0.72 0.04 0.02 0.07
O 1.64 -0.33 -1.19 -0.01 0.00 -0.01
C -0.60 0.38 -0.85 0.93 -0.65 3.38
C -1.02 -1.02 -0.49 0.03 -0.01 0.10
O -1.66 -1.76 -1.19 -0.01 0.01 -0.02
C -0.56 -1.47 0.91 0.01 0.03 -0.02
N -0.93 -2.71 1.22 -0.01 -0.02 0.01
O 0.06 -0.69 1.62 0.00 -0.01 0.00
H 2.53 1.78 -0.16 -0.01 0.00 0.00
H 1.32 1.48 1.10 0.00 0.01 -0.01
H -1.11 1.09 -0.20 0.02 -0.01 0.06
H -0.87 0.56 -1.80 -1.00 0.65 -3.56
H -0.67 -3.10 2.11 0.00 -0.01 0.00
H -1.43 -3.26 0.54 0.00 0.00 0.00

C=C(F)/C=C\OC

14
positions, forces
C -0.56 -1.59 1.51 0.04 -0.02 0.01
C 0.70 -1.48 1.09 -0.02 0.02 -0.01
F 1.63 -2.32 1.63 0.00 -0.01 0.00
C 1.30 -0.59 0.12 0.02 -0.02 0.01
C 0.69 0.38 -0.56 0.01 -0.02 0.02
O -0.62 0.67 -0.43 0.09 -0.03 -0.01
C -1.06 1.77 -1.20 6.11 -0.58 -1.12
H -0.82 -2.32 2.26 0.00 0.00 0.00
H -1.31 -0.94 1.10 -0.01 0.02 -0.01
H 2.36 -0.73 -0.07 0.00 0.00 0.00
H 1.24 0.99 -1.27 -0.01 0.00 0.00
H -1.99 1.87 -1.03 -6.40 0.65 1.15
H -0.90 1.59 -2.27 0.07 0.00 -0.01
H -0.54 2.68 -0.90 0.12 -0.02 -0.04

CN(Cc1ccc(F)cc1)[N+](=O)[O-]

22
positions, forces
C 1.23 -1.09 -1.88 1.98 -1.01 -1.09
N 1.61 0.17 -1.27 0.06 -0.10 -0.03
C 0.55 1.14 -0.96 -0.01 0.00 -0.03
C -0.43 0.64 0.06 -0.02 -0.01 0.02
C -0.19 0.79 1.43 -0.03 -0.02 -0.02
C -1.08 0.30 2.37 0.00 0.00 0.02
C -2.21 -0.36 1.93 0.01 0.00 -0.03
F -3.08 -0.84 2.84 0.00 0.00 0.01
C -2.50 -0.53 0.59 -0.03 -0.01 0.01
C -1.60 -0.02 -0.34 0.04 0.01 0.00
N 2.60 0.05 -0.31 0.03 -0.02 0.01
O 2.79 1.01 0.42 -0.01 0.01 0.00
O 3.23 -0.99 -0.29 0.00 0.03 0.02
H 2.18 -1.60 -2.39 -2.20 1.17 1.17
H 0.79 -1.78 -1.16 0.09 -0.04 -0.03
H 0.49 -0.85 -2.64 0.07 -0.03 -0.03
H 0.06 1.33 -1.91 0.00 0.00 0.00
H 1.03 2.05 -0.63 0.01 0.01 0.00
H 0.71 1.31 1.75 0.02 0.01 0.01
H -0.90 0.41 3.43 0.00 0.00 -0.01
H -3.40 -1.04 0.29 0.01 0.01 0.00
H -1.81 -0.14 -1.40 0.00 0.00 0.00